Tautomeric equilibria (computed, isolated molecules, 298.15 K, ±1.5 to 4 kJ/mol)

| tautomer A | tautomer B | ΔH (A to B) (kJ/mol) | ΔG (A to B) (kJ/mol) |
| --- | --- | --- | --- |
| CC(=O)Sc1cccc(Cl)c1 | C=C(O)Sc1cccc(Cl)c1 | 77 | 79 |
| CC(=O)c1cccc(S(=O)(=O)NC[N+](=O)[O-])c1 | C=C(O)c1cccc(S(=O)(=O)NC[N+](=O)[O-])c1 | 49 | 51 |
| CC(=O)c1cccc(S(=O)(=O)NC[N+](=O)[O-])c1 | CC(=O)c1cccc(S(=O)(=O)NC=[N+]([O-])O)c1 | 49 | 48 |
| CC(=O)c1cccc(S(=O)(=O)NC[N+](=O)[O-])c1 | C=C(O)c1cccc(S(=O)(=O)NC=[N+]([O-])O)c1 | 98 | 98 |
| CCOC1CCCCN(CNc2ncco2)C(Cl)(OC)C1 | CCOC1CCCCN(CN=c2[nH]cco2)C(Cl)(OC)C1 | 55 | 56 |
| O=C(O)Cc1cccnc1O | O=C(O)Cc1ccc[nH]c1=O | -12 | -9 |
| O=C(O)Cc1cccnc1O | OC(O)=Cc1cccnc1O | 78 | 81 |
| O=C(O)Cc1cccnc1O | O=c1[nH]cccc1C=C(O)O | 45 | 49 |
| CS(=O)(=O)C1CCC(=O)C(C#N)C1 | CS(=O)(=O)C1CC=C(O)C(C#N)C1 | 33 | 33 |
| CS(=O)(=O)C1CCC(=O)C(C#N)C1 | CS(=O)(=O)C1CCC(O)=C(C#N)C1 | 4 | 4 |
| CN(CC(=O)O)C(=O)Cc1ccccc1 | CN(C=C(O)O)C(O)=Cc1ccccc1 | 177 | 177 |
| CN(CC(=O)O)C(=O)Cc1ccccc1 | CN(C=C(O)O)C(=O)Cc1ccccc1 | 83 | 83 |
| CN(CC(=O)O)C(=O)Cc1ccccc1 | CN(CC(=O)O)C(O)=Cc1ccccc1 | 87 | 86 |
| CCc1ncc(C(=O)O)cn1 | CC=c1ncc(=C(O)O)cn1 | 170 | 170 |
| CCc1ncc(C(=O)O)cn1 | CC=C1N=CC(C(=O)O)C=N1 | 124 | 125 |
| CC(=O)NC=CN(C)C | CC(O)=NC=CN(C)C | 44 | 45 |
| CC(=O)NC=CN(C)C | C=C(O)NC=CN(C)C | 108 | 110 |
| CC(=O)Nc1ncc(N(C)C)cn1 | C=C(O)Nc1ncc(N(C)C)cn1 | 76 | 78 |
| CC(=O)Nc1ncc(N(C)C)cn1 | CC(=O)N=c1ncc(N(C)C)c[nH]1 | 47 | 48 |
| CC(=O)Nc1ncc(N(C)C)cn1 | CC(O)=Nc1ncc(N(C)C)cn1 | 30 | 31 |
| CC(=O)Nc1ncc(N(C)C)cn1 | C=C(O)N=c1ncc(N(C)C)c[nH]1 | 146 | 150 |
| O=C(CC(F)(F)F)c1cccc([N+](=O)[O-])c1 | O=[N+]([O-])c1cccc(C(O)=CC(F)(F)F)c1 | 34 | 34 |
| NCC(N)CC(N)=O | N=C(O)CC(N)CN | 54 | 57 |
| NCC(N)CC(N)=O | NCC(N)C=C(N)O | 98 | 99 |
| CC(=O)C1CC(S)OC1=O | C=C(O)C1CC(S)OC1=O | 48 | 52 |
| CC(=O)C1CC(S)OC1=O | C=C(O)C1=C(O)OC(S)C1 | 115 | 118 |
| CC(=O)C1CC(S)OC1=O | CC(=O)C1=C(O)OC(S)C1 | 36 | 37 |
| CC(=O)C1CC(S)OC1=O | CC(O)=C1CC(S)OC1=O | 1 | 3 |